**Enthalpies of homolysis, computed (isolated molecules, 298.15 K, ±0.4 kcal/mol)**

**OCc1ccnc(O)c1**

{"bond": "C-O", "radicals_formed": "[OH] (hydroxyl radical) + [CH2]c1ccnc(O)c1", "enthalpy_of_homolysis_kcal_per_mol": 82.3}
{"bond": "C-C", "radicals_formed": "[CH2]O + Oc1c[c]ccn1", "enthalpy_of_homolysis_kcal_per_mol": 99.2}
{"bond": "C-O", "radicals_formed": "OCc1c[c]ncc1 + [OH] (hydroxyl radical)", "enthalpy_of_homolysis_kcal_per_mol": 115.1}
{"bond": "O-H", "radicals_formed": "[O]Cc1ccnc(O)c1 + [H] (hydrogen atom)", "enthalpy_of_homolysis_kcal_per_mol": 105.1}
{"bond": "C-H", "radicals_formed": "O[CH]c1ccnc(O)c1 + [H] (hydrogen atom)", "enthalpy_of_homolysis_kcal_per_mol": 83.1}
{"bond": "C-H", "radicals_formed": "OCc1[c]cnc(O)c1 + [H] (hydrogen atom)", "enthalpy_of_homolysis_kcal_per_mol": 114.9}
{"bond": "C-H", "radicals_formed": "OCc1c[c]nc(O)c1 + [H] (hydrogen atom)", "enthalpy_of_homolysis_kcal_per_mol": 108.6}
{"bond": "O-H", "radicals_formed": "[O]c1cc(CO)ccn1 + [H] (hydrogen atom)", "enthalpy_of_homolysis_kcal_per_mol": 97.2}
{"bond": "C-H", "radicals_formed": "OCc1[c]c(O)ncc1 + [H] (hydrogen atom)", "enthalpy_of_homolysis_kcal_per_mol": 114.8}

**CS(=O)(=O)CN=CCN**

{"bond": "C-S", "radicals_formed": "[CH3] (methyl radical) + NCC=NC[S](=O)=O", "enthalpy_of_homolysis_kcal_per_mol": 72.8}
{"bond": "C-S", "radicals_formed": "C[S](=O)=O + [CH2]N=CCN", "enthalpy_of_homolysis_kcal_per_mol": 60.6}
{"bond": "C-N", "radicals_formed": "[CH2]S(C)(=O)=O + [N]=CCN", "enthalpy_of_homolysis_kcal_per_mol": 78.1}
{"bond": "C-C", "radicals_formed": "[CH]=NCS(C)(=O)=O + [CH2]N", "enthalpy_of_homolysis_kcal_per_mol": 86.3}
{"bond": "C-N", "radicals_formed": "[CH2]C=NCS(C)(=O)=O + [NH2] (amino radical)", "enthalpy_of_homolysis_kcal_per_mol": 74.8}
{"bond": "C-H", "radicals_formed": "[CH2]S(=O)(=O)CN=CCN + [H] (hydrogen atom)", "enthalpy_of_homolysis_kcal_per_mol": 104.6}
{"bond": "C-H", "radicals_formed": "CS(=O)(=O)[CH]N=CCN + [H] (hydrogen atom)", "enthalpy_of_homolysis_kcal_per_mol": 92.7}
{"bond": "C-H", "radicals_formed": "CS(=O)(=O)CN=[C]CN + [H] (hydrogen atom)", "enthalpy_of_homolysis_kcal_per_mol": 98.8}
{"bond": "C-H", "radicals_formed": "CS(=O)(=O)CN=C[CH]N + [H] (hydrogen atom)", "enthalpy_of_homolysis_kcal_per_mol": 74.1}
{"bond": "N-H", "radicals_formed": "CS(=O)(=O)CN=CC[NH] + [H] (hydrogen atom)", "enthalpy_of_homolysis_kcal_per_mol": 100.7}

**Cc1cc(F)no1**

{"bond": "C-C", "radicals_formed": "[CH3] (methyl radical) + Fc1c[c]on1", "enthalpy_of_homolysis_kcal_per_mol": 113.4}
{"bond": "C-F", "radicals_formed": "Cc1c[c]no1 + [F] (fluorine atom)", "enthalpy_of_homolysis_kcal_per_mol": 127.4}
{"bond": "C-H", "radicals_formed": "[CH2]c1cc(F)no1 + [H] (hydrogen atom)", "enthalpy_of_homolysis_kcal_per_mol": 90.5}
{"bond": "C-H", "radicals_formed": "Cc1[c]c(F)no1 + [H] (hydrogen atom)", "enthalpy_of_homolysis_kcal_per_mol": 122.7}

**CPO**

{"bond": "C-P", "radicals_formed": "[CH3] (methyl radical) + O[PH]", "enthalpy_of_homolysis_kcal_per_mol": 71.9}
{"bond": "O-P", "radicals_formed": "C[PH] + [OH] (hydroxyl radical)", "enthalpy_of_homolysis_kcal_per_mol": 94.2}
{"bond": "C-H", "radicals_formed": "[CH2]PO + [H] (hydrogen atom)", "enthalpy_of_homolysis_kcal_per_mol": 98.0}
{"bond": "P-H", "radicals_formed": "C[P]O + [H] (hydrogen atom)", "enthalpy_of_homolysis_kcal_per_mol": 76.3}
{"bond": "O-H", "radicals_formed": "CP[O] + [H] (hydrogen atom)", "enthalpy_of_homolysis_kcal_per_mol": 79.5}

**N=CC1CC1**

{"bond": "C-C", "radicals_formed": "[CH]=N + [CH]1CC1", "enthalpy_of_homolysis_kcal_per_mol": 99.8}
{"bond": "N-H", "radicals_formed": "[N]=CC1CC1 + [H] (hydrogen atom)", "enthalpy_of_homolysis_kcal_per_mol": 90.7}
{"bond": "C-H", "radicals_formed": "N=[C]C1CC1 + [H] (hydrogen atom)", "enthalpy_of_homolysis_kcal_per_mol": 95.7}
{"bond": "C-H", "radicals_formed": "N=C[C]1CC1 + [H] (hydrogen atom)", "enthalpy_of_homolysis_kcal_per_mol": 100.6}
{"bond": "C-H", "radicals_formed": "N=CC1[CH]C1 + [H] (hydrogen atom)", "enthalpy_of_homolysis_kcal_per_mol": 109.0}

**OCn1ncnn1**

{"bond": "C-O", "radicals_formed": "[OH] (hydroxyl radical) + [CH2]n1ncnn1", "enthalpy_of_homolysis_kcal_per_mol": 90.8}
{"bond": "C-N", "radicals_formed": "[CH2]O + C1=N[N]N=N1", "enthalpy_of_homolysis_kcal_per_mol": 100.6}
{"bond": "O-H", "radicals_formed": "[O]Cn1ncnn1 + [H] (hydrogen atom)", "enthalpy_of_homolysis_kcal_per_mol": 107.4}
{"bond": "C-H", "radicals_formed": "O[CH]n1ncnn1 + [H] (hydrogen atom)", "enthalpy_of_homolysis_kcal_per_mol": 91.6}
{"bond": "C-H", "radicals_formed": "OCn1n[c]nn1 + [H] (hydrogen atom)", "enthalpy_of_homolysis_kcal_per_mol": 121.4}